Reaction thermochemistry (calculated, gas phase, 298.15 K, ±0.02 eV):

reaction: heat of reaction (eV)
OB(O)C1CS1 + ClCl → OB(O)C1SC1Cl + Cl: -1.161
OB(O)C1CS1 + OO → O=S1CC1B(O)O + O: -2.364
OC1CS1 → C1=CS1 + O: 1.850
OC1CS1 + OO → O=S1CC1O + O: -2.197
OCCC1CS1 + C → CC1CS1 + CCO: 0.147
OCCC1CS1 → C=CC1CS1 + O: 0.364